# Vibrations, calculated (isolated molecules, harmonic)

## Cc1cc(COc2ccccc2C[C@H]2CN(/C=N\O)CO2)cs1, C17H20N2O3S

Frequencies (harmonic, cm-1): 18, 27, 39, 43, 55, 58, 82, 96, 104, 111, 156, 164, 184, 200, 216, 240, 263, 285, 299, 302, 349, 367, 374, 394, 456, 465, 487, 516, 536, 551, 557, 562, 580, 617, 652, 664, 678, 708, 755, 763, 769, 800, 814, 846, 863, 870, 874, 881, 896, 899, 904, 941, 953, 976, 989, 1009, 1031, 1033, 1043, 1058, 1066, 1073, 1084, 1111, 1121, 1140, 1158, 1161, 1179, 1196, 1213, 1232, 1238, 1238, 1264, 1270, 1276, 1318, 1324, 1342, 1352, 1359, 1369, 1380, 1399, 1403, 1414, 1417, 1424, 1429, 1477, 1491, 1492, 1500, 1512, 1515, 1530, 1537, 1539, 1615, 1637, 1652, 1720, 2989, 3003, 3014, 3041, 3059, 3064, 3087, 3108, 3111, 3113, 3128, 3148, 3175, 3182, 3189, 3197, 3207, 3218, 3241, 3843
Zero-point energy: 219.7 kcal/mol
Entropy at 298.15 K (vibrations below 60 cm^-1 counted as 60): 645.9 J/(mol K)
Rotational constants (GHz): 0.316, 0.171, 0.134

## O=C(O[C@H](Sc1nccnn1)c1ccc(O)nn1)c1cncnc1, C13H9N7O3S

Frequencies (harmonic, cm-1): 12, 24, 32, 36, 54, 64, 72, 90, 131, 151, 162, 172, 222, 248, 268, 279, 325, 371, 385, 393, 401, 410, 445, 448, 471, 490, 503, 539, 579, 624, 636, 637, 652, 720, 731, 758, 783, 787, 803, 820, 847, 865, 876, 892, 918, 950, 975, 1001, 1005, 1009, 1013, 1031, 1055, 1057, 1058, 1111, 1112, 1129, 1160, 1164, 1186, 1199, 1215, 1220, 1232, 1244, 1304, 1313, 1344, 1360, 1370, 1374, 1418, 1439, 1446, 1469, 1497, 1568, 1586, 1607, 1622, 1635, 1643, 1780, 3120, 3182, 3194, 3197, 3199, 3207, 3213, 3225, 3767
Zero-point energy: 142.0 kcal/mol
Entropy at 298.15 K (vibrations below 60 cm^-1 counted as 60): 615.5 J/(mol K)
Rotational constants (GHz): 0.278, 0.164, 0.115

## CC[C@H](Br)c1ccc([N+](=O)[O-])cc1, C9H10BrNO2

Frequencies (harmonic, cm-1): 28, 47, 60, 104, 129, 159, 165, 232, 271, 304, 320, 366, 416, 456, 517, 533, 626, 643, 690, 718, 774, 778, 834, 849, 869, 878, 927, 984, 997, 1034, 1047, 1099, 1111, 1133, 1134, 1199, 1206, 1240, 1272, 1325, 1344, 1358, 1381, 1386, 1418, 1452, 1495, 1506, 1513, 1534, 1586, 1649, 1656, 3041, 3057, 3095, 3107, 3121, 3128, 3188, 3194, 3234, 3236
Zero-point energy: 111.7 kcal/mol
Entropy at 298.15 K (vibrations below 60 cm^-1 counted as 60): 475.0 J/(mol K)
Rotational constants (GHz): 1.190, 0.267, 0.246